Computed bond dissociation enthalpies (gas phase, 298.15 K, machine-learned potential, ±0.6 kcal/mol)

**Nc1cccc(C=CCC(F)(F)F)c1**

bond: radicals formed, bond dissociation enthalpy (kcal/mol)
C-N: [NH2] + FC(F)(F)CC=Cc1c[c]ccc1, 104.4
C-C: Nc1c[c]ccc1 + [CH]=CCC(F)(F)F, 117.1
C-C: [CH]=Cc1cccc(N)c1 + [CH2]C(F)(F)F, 104.0
C-C: [CH2]C=Cc1cccc(N)c1 + F[C](F)F, 82.1
C-F: Nc1cccc(C=CC[C](F)F)c1 + [F], 128.0
N-H: [NH]c1cccc(C=CCC(F)(F)F)c1 + [H], 91.4
C-H: Nc1[c]ccc(C=CCC(F)(F)F)c1 + [H], 113.5
C-H: Nc1c[c]cc(C=CCC(F)(F)F)c1 + [H], 112.7
C-H: Nc1cc[c]c(C=CCC(F)(F)F)c1 + [H], 113.3
C-H: Nc1cccc([C]=CCC(F)(F)F)c1 + [H], 104.4
C-H: Nc1cccc(C=[C]CC(F)(F)F)c1 + [H], 109.7
C-H: Nc1cccc(C=C[CH]C(F)(F)F)c1 + [H], 83.1
C-H: Nc1[c]c(C=CCC(F)(F)F)ccc1 + [H], 112.8

**Nc1cccc(C=CCC2CC2)c1**

C-N: [NH2] + [c]1cccc(C=CCC2CC2)c1, 103.8
C-C: Nc1c[c]ccc1 + [CH]=CCC1CC1, 116.4
C-C: [CH]=Cc1cccc(N)c1 + [CH2]C1CC1, 98.0
C-C: [CH2]C=Cc1cccc(N)c1 + [CH]1CC1, 79.4
N-H: [NH]c1cccc(C=CCC2CC2)c1 + [H], 90.6
C-H: Nc1[c]ccc(C=CCC2CC2)c1 + [H], 113.4
C-H: Nc1c[c]cc(C=CCC2CC2)c1 + [H], 112.3
C-H: Nc1cc[c]c(C=CCC2CC2)c1 + [H], 113.0
C-H: Nc1cccc([C]=CCC2CC2)c1 + [H], 104.1
C-H: Nc1cccc(C=[C]CC2CC2)c1 + [H], 108.2
C-H: Nc1cccc(C=C[CH]C2CC2)c1 + [H], 79.3
C-H: Nc1cccc(C=CC[C]2CC2)c1 + [H], 106.6
C-H: Nc1cccc(C=CCC2[CH]C2)c1 + [H], 108.8
C-H: Nc1[c]c(C=CCC2CC2)ccc1 + [H], 112.6